Calculated vibrations (gas phase, harmonic):

**C(=N/[C@H]1OCC[C@H]2CNN[C@H]21)/c1ccsc1, C11H15N3OS**

Harmonic vibrations (cm^-1): 15, 23, 58, 82, 124, 136, 179, 210, 242, 291, 321, 347, 417, 422, 464, 481, 532, 574, 600, 650, 687, 701, 726, 750, 766, 817, 819, 844, 852, 874, 883, 906, 917, 922, 933, 948, 968, 986, 1020, 1047, 1059, 1077, 1094, 1104, 1124, 1155, 1158, 1176, 1180, 1226, 1241, 1263, 1270, 1306, 1313, 1338, 1344, 1359, 1366, 1386, 1393, 1407, 1414, 1426, 1442, 1445, 1488, 1505, 1509, 1525, 1556, 1704, 2971, 2989, 3028, 3029, 3040, 3060, 3080, 3090, 3109, 3114, 3222, 3242, 3256, 3493, 3537
Zero-point energy: 677 kJ/mol
Entropy at 298.15 K (vibrations below 60 cm^-1 counted as 60): 493.3 J/(mol K)
Rotational constants (GHz): 0.842, 0.303, 0.275

**Cc1ccnc(C(C)C)c1, C9H13N**

Harmonic vibrations (cm^-1): 29, 36, 123, 190, 207, 229, 261, 283, 306, 357, 457, 468, 520, 606, 612, 757, 777, 839, 867, 900, 934, 947, 978, 988, 1010, 1020, 1063, 1080, 1139, 1139, 1172, 1209, 1261, 1292, 1322, 1349, 1369, 1396, 1414, 1416, 1449, 1492, 1497, 1497, 1500, 1507, 1516, 1524, 1612, 1653, 3035, 3036, 3040, 3042, 3110, 3111, 3112, 3122, 3126, 3133, 3165, 3173, 3191
Zero-point energy: 526 kJ/mol
Entropy at 298.15 K (vibrations below 60 cm^-1 counted as 60): 415.5 J/(mol K)
Rotational constants (GHz): 2.635, 0.852, 0.749